**Bond lengths and angles of O=C(O[C@H]1CC[C@H]2OCCC[C@H]21)[C@H]1N[C@H]2OCCC[C@@H]2O1, computed (gas phase, atoms numbered as in the SMILES, hydrogens last)**

bond: length (Å)
O1=C2: 1.207
C2-O3: 1.328
O3-C4: 1.442
C4-C5: 1.517
C5-C6: 1.525
C6-C7: 1.523
C7-O8: 1.417
O8-C9: 1.420
C9-C10: 1.536
C10-C11: 1.522
C11-C12: 1.527
C2-C13: 1.520
C13-N14: 1.449
N14-C15: 1.451
C15-O16: 1.392
O16-C17: 1.431
C17-C18: 1.529
C18-C19: 1.538
C19-C20: 1.505
C20-O21: 1.418
C12-C4: 1.543
O21-C13: 1.458
C12-C7: 1.555
C20-C15: 1.513
C4-H22: 1.090
C5-H23: 1.088
C5-H24: 1.090
C6-H25: 1.087
C6-H26: 1.092
C7-H27: 1.096
C9-H28: 1.088
C9-H29: 1.095
C10-H30: 1.092
C10-H31: 1.089
C11-H32: 1.090
C11-H33: 1.089
C12-H34: 1.091
C13-H35: 1.087
N14-H36: 1.018
C15-H37: 1.100
C17-H38: 1.096
C17-H39: 1.087
C18-H40: 1.091
C18-H41: 1.092
C19-H42: 1.089
C19-H43: 1.092
C20-H44: 1.098

angle: value (degrees)
O1-C2-O3: 125.3
O1-C2-C13: 123.6
O3-C2-C13: 111.0
C2-O3-C4: 115.6
O3-C4-C5: 109.2
O3-C4-C12: 113.6
C5-C4-C12: 105.8
C4-C5-C6: 101.6
C5-C6-C7: 103.4
C6-C7-O8: 107.1
C6-C7-C12: 105.4
O8-C7-C12: 110.6
C7-O8-C9: 112.0
O8-C9-C10: 112.0